Electron affinities of radicals, computed (gas phase, 298.15 K, ±2 kJ/mol):

radical: anion | electron affinity (kJ/mol)
- [O]Cc1cnccc1C(F)(F)F: [O-]Cc1cnccc1C(F)(F)F | 245.0